**Enthalpies of isomers of C8H17NO2S2, computed (gas phase, 298.15 K, from a machine-learned potential, ±0.2 kcal/mol)**

{"isomer": "CC(C)(C)[C@@H]1NCS[C@H]1S(C)(=O)=O", "relative_enthalpy_kcal_per_mol": 0.0}
{"isomer": "CC(C)(C)[C@@H]1NCS[C@@H]1S(C)(=O)=O", "relative_enthalpy_kcal_per_mol": 2.4}